Relaxed molecules, computed positions (Å). Atoms in the order of the SMILES, hydrogens last

atom x y z
N1 -0.779 -1.005 1.428
C2 0.018 -1.980 0.662
C3 0.803 -1.288 -0.448
C4 1.807 -0.318 0.096
C5 1.775 1.011 -0.052
C6 0.705 1.744 -0.808
O7 -0.517 1.678 -0.035
S8 -1.896 1.395 -0.780
O9 -2.615 2.602 -0.933
O10 -1.611 0.599 -1.929
O11 -2.560 0.563 0.321
H12 -1.200 -1.456 2.231
H13 -0.166 -0.279 1.786
H14 -0.669 -2.702 0.225
H15 0.707 -2.523 1.314
H16 1.329 -2.066 -1.007
H17 0.111 -0.804 -1.135
H18 2.618 -0.744 0.679
H19 2.553 1.609 0.406
H20 0.523 1.301 -1.784
H21 0.956 2.794 -0.933
H22 -1.891 -0.133 0.694

Bonds of each atom but hydrogen, with their lengths:
N1: C2 1.474, H12 1.013, H13 1.015
C2: N1 1.474, C3 1.526, H14 1.088, H15 1.093
C3: C2 1.526, C4 1.498, H16 1.093, H17 1.089
C4: C3 1.498, C5 1.338, H18 1.086
C5: C4 1.338, C6 1.501, H19 1.083
C6: C5 1.501, O7 1.447, H20 1.087, H21 1.087
O7: C6 1.447, S8 1.593
S8: O7 1.593, O9 1.413, O10 1.427, O11 1.531
O9: S8 1.413
O10: S8 1.427
O11: S8 1.531, H22 1.035

Double bonds: C4=C5, S8=O9, S8=O10

C4=C5 Z: C3 and C6 on the same side

SMILES: NCC/C=C\COS(=O)(=O)O

---

atom x y z
O1 1.636 -2.931 -4.781
N2 0.886 -1.985 -4.966
O3 0.473 -1.627 -6.061
C4 0.447 -1.224 -3.793
C5 -0.399 -0.142 -3.972
C6 -0.812 0.565 -2.853
C7 -0.383 0.209 -1.569
C8 -0.842 0.998 -0.427
C9 -0.330 0.954 0.816
C10 -0.858 1.751 1.905
C11 -0.393 1.756 3.168
C12 0.738 0.928 3.693
C13 0.240 -0.392 4.281
O14 -0.348 -1.224 3.298
C15 0.465 -0.899 -1.429
C16 0.886 -1.616 -2.536
H17 -0.719 0.127 -4.967
H18 -1.472 1.413 -2.974
H19 -1.659 1.684 -0.626
H20 0.498 0.291 1.033
H21 -1.701 2.389 1.665
H22 -0.905 2.385 3.888
H23 1.260 1.479 4.478
H24 1.463 0.705 2.910
H25 -0.465 -0.196 5.095
H26 1.076 -0.956 4.689
H27 -1.098 -0.751 2.926
H28 0.785 -1.216 -0.447
H29 1.533 -2.474 -2.441

Bonds of each atom but hydrogen, with their lengths:
O1: N2 1.221
N2: O1 1.221, O3 1.224, C4 1.466
O3: N2 1.224
C4: N2 1.466, C5 1.385, C16 1.388
C5: C4 1.385, C6 1.387, H17 1.079
C6: C5 1.387, C7 1.400, H18 1.081
C7: C6 1.400, C8 1.462, C15 1.402
C8: C7 1.462, C9 1.345, H19 1.085
C9: C8 1.345, C10 1.449, H20 1.083
C10: C9 1.449, C11 1.346, H21 1.084
C11: C10 1.346, C12 1.497, H22 1.085
C12: C11 1.497, C13 1.528, H23 1.092, H24 1.090
C13: C12 1.528, O14 1.416, H25 1.095, H26 1.088
O14: C13 1.416, H27 0.962
C15: C7 1.402, C16 1.384, H28 1.080
C16: C4 1.388, C15 1.384, H29 1.079

Double bonds: O1=N2, C8=C9, C10=C11
Aromatic bonds: C4:C5, C4:C16, C5:C6, C6:C7, C7:C15, C15:C16

C8=C9 E: C7 and C10 on opposite sides
C10=C11 Z: C9 and C12 on the same side

SMILES: O=[N+]([O-])c1ccc(/C=C/C=C\CCO)cc1

---

atom x y z
O1 -2.277 -3.068 -1.773
C2 -1.173 -2.329 -1.611
C3 0.029 -2.374 -2.229
C4 0.795 -1.328 -1.618
C5 0.006 -0.733 -0.684
C6 0.192 0.361 0.249
C7 -0.830 0.753 1.117
C8 -0.644 1.804 2.006
C9 0.572 2.470 2.030
Cl10 0.808 3.784 3.132
C11 1.604 2.098 1.176
C12 1.410 1.049 0.293
O13 -1.227 -1.358 -0.677
H14 -2.948 -2.750 -1.163
H15 0.324 -3.054 -3.006
H16 1.811 -1.059 -1.851
H17 -1.776 0.234 1.097
H18 -1.436 2.106 2.676
H19 2.545 2.628 1.207
H20 2.214 0.763 -0.370

Bonds of each atom but hydrogen, with their lengths:
O1: C2 1.338, H14 0.961
C2: O1 1.338, C3 1.352, O13 1.348
C3: C2 1.352, C4 1.433, H15 1.074
C4: C3 1.433, C5 1.360, H16 1.077
C5: C4 1.360, C6 1.450, O13 1.382
C6: C5 1.450, C7 1.397, C12 1.400
C7: C6 1.397, C8 1.389, H17 1.079
C8: C7 1.389, C9 1.387, H18 1.080
C9: C8 1.387, Cl10 1.731, C11 1.390
Cl10: C9 1.731
C11: C9 1.390, C12 1.385, H19 1.080
C12: C6 1.400, C11 1.385, H20 1.081
O13: C2 1.348, C5 1.382

Aromatic bonds: C2:C3, C2:O13, C3:C4, C4:C5, C5:O13, C6:C7, C6:C12, C7:C8, C8:C9, C9:C11, C11:C12

SMILES: Oc1ccc(-c2ccc(Cl)cc2)o1